Reaction enthalpies from bond strengths (calculated, isolated molecules, 298.15 K, bond dissociation enthalpies in kJ/mol, ±2 kJ/mol)

Cc1cc(-c2ccncc2)no1 + hydrogen chloride, Cl -> ClCc1cc(-c2ccncc2)no1 + hydrogen, [H][H]; broken C-H in Cc1cc(-c2ccncc2)no1 378, Cl-H in hydrogen chloride, Cl 431; formed C-Cl in ClCc1cc(-c2ccncc2)no1 288, H-H in hydrogen, [H][H] 435; ΔH 809 - 723 = 86 kJ/mol